Calculated conformers of CC(=O)N[C@H]1N[C@H]2S[C@H](C(C)(C)C)[C@@](Br)(C#N)C[C@@H]2S1 (gas phase, atoms numbered as in the SMILES, hydrogens last, from a machine-learned potential, ±0.1 kcal/mol)

| conformer | shape | relative energy (kcal/mol) |
| --- | --- | --- |
| 1 | C1-C2-N4-C5 174°; C2-N4-C5-N6 168°; S8-C9-C10-C11 -99°; N6 on C7 equatorial; C10 on C9 axial; Br15 on C14 equatorial; C16 on C14 axial; S20 on C19 equatorial | 0.00 |
| 2 | C1-C2-N4-C5 -174°; C2-N4-C5-N6 -58°; S8-C9-C10-C11 156°; hydrogen bond N6-H···O3 2.14 Å | 0.14 |
| 3 | C1-C2-N4-C5 -177°; C2-N4-C5-N6 -57°; S8-C9-C10-C11 -81°; hydrogen bond N6-H···O3 2.13 Å | 0.20 |
| 4 | C1-C2-N4-C5 -173°; C2-N4-C5-N6 -57°; S8-C9-C10-C11 24°; N6 on C7 equatorial; C10 on C9 axial; Br15 on C14 equatorial; C16 on C14 axial; S20 on C19 equatorial; hydrogen bond N6-H···O3 2.10 Å | 0.63 |
| 5 | C1-C2-N4-C5 171°; C2-N4-C5-N6 113°; S8-C9-C10-C11 24°; N6 on C7 equatorial; C10 on C9 axial; Br15 on C14 equatorial; C16 on C14 axial; S20 on C19 equatorial | 0.82 |